## Calculated tautomers (gas phase, 298.15 K, ±0.014 to 0.03 eV)

tautomer A,tautomer B,ΔH (A to B) (eV),ΔG (A to B) (eV),B at equilibrium (%)
CC(=O)C=CC=O,C=C(O)C=CC=O,0.343,0.373,<1
CC(=O)CCc1cccc(-c2ccccc2)c1,CC(O)=CCc1cccc(-c2ccccc2)c1,0.499,0.507,<1
CC(=O)CCc1cccc(-c2ccccc2)c1,C=C(O)CCc1cccc(-c2ccccc2)c1,0.525,0.547,<1
C#CCOC(=O)C(C)O,C#CCOC(O)C(=C)O,1.074,1.095,<1
C#CCOC(=O)C(C)O,C#CCOC(O)=C(C)O,1.120,1.115,<1
C#CCOC(=O)C(C)O,C#CCOC(O)C(C)=O,0.498,0.488,<1
CCCC(=O)COOC,CCCC(O)=COOC,0.325,0.331,<1
CCCC(=O)COOC,CCC=C(O)COOC,0.409,0.432,<1
COCCC(=O)Cc1cccs1,COCC=C(O)Cc1cccs1,0.322,0.350,<1
COCCC(=O)Cc1cccs1,COCCC(O)=Cc1cccs1,0.166,0.196,<1
O=C(O)C1CN(C2CC2)CCO1,OC(O)=C1CN(C2CC2)CCO1,1.067,1.028,<1